Effects of one substituent, calculated (isolated molecules, 298.15 K, ±0.5 kcal/mol)

**Bond dissociation enthalpy**

substituent: molecule | product | bond dissociation enthalpy (kcal/mol)
bromo: NCCC(=O)NCBr | NCCC(=O)[N]CBr + [H] | 110.2
vinyl: C=CCNC(=O)CCN | C=CC[N]C(=O)CCN + [H] | 108.5
chloro: NCCC(=O)NCCl | NCCC(=O)[N]CCl + [H] | 111.1
ethynyl: C#CCNC(=O)CCN | C#CC[N]C(=O)CCN + [H] | 109.4
aminomethyl: NCCNC(=O)CCN | NCC[N]C(=O)CCN + [H] | 108.0
methylthio: CSCNC(=O)CCN | CSC[N]C(=O)CCN + [H] | 107.7
acetamido: CC(=O)NCNC(=O)CCN | CC(=O)NC[N]C(=O)CCN + [H] | 111.6
isopropyl: CC(C)CNC(=O)CCN | CC(C)C[N]C(=O)CCN + [H] | 108.4
propynyl: CC#CCNC(=O)CCN | CC#CC[N]C(=O)CCN + [H] | 109.0
cyclopropyl: NCCC(=O)NCC1CC1 | NCCC(=O)[N]CC1CC1 + [H] | 108.3
acetoxy: CC(=O)OCNC(=O)CCN | CC(=O)OC[N]C(=O)CCN + [H] | 112.5
formyl: NCCC(=O)NCC=O | NCCC(=O)[N]CC=O + [H] | 109.4
mercapto: NCCC(=O)NCS | NCCC(=O)[N]CS + [H] | 109.2
fluoro: NCCC(=O)NCF | NCCC(=O)[N]CF + [H] | 111.0
benzyl: NCCC(=O)NCCc1ccccc1 | NCCC(=O)[N]CCc1ccccc1 + [H] | 109.7
H: CNC(=O)CCN | C[N]C(=O)CCN + [H] | 108.2
phenyl: NCCC(=O)NCc1ccccc1 | NCCC(=O)[N]Cc1ccccc1 + [H] | 109.1
acetyl: CC(=O)CNC(=O)CCN | CC(=O)C[N]C(=O)CCN + [H] | 109.6
methoxycarbonyl: COC(=O)CNC(=O)CCN | COC(=O)C[N]C(=O)CCN + [H] | 110.1
tert-butyl: CC(C)(C)CNC(=O)CCN | CC(C)(C)C[N]C(=O)CCN + [H] | 108.0
carboxy: NCCC(=O)NCC(=O)O | NCCC(=O)[N]CC(=O)O + [H] | 110.8
dimethylamino: CN(C)CNC(=O)CCN | CN(C)C[N]C(=O)CCN + [H] | 109.8
cyano: N#CCNC(=O)CCN | N#CC[N]C(=O)CCN + [H] | 110.7
methylsulfonyl: CS(=O)(=O)CNC(=O)CCN | CS(=O)(=O)C[N]C(=O)CCN + [H] | 112.8
ethyl: CCCNC(=O)CCN | CCC[N]C(=O)CCN + [H] | 108.2
nitro: NCCC(=O)NC[N+](=O)[O-] | NCCC(=O)[N]C[N+](=O)[O-] + [H] | 113.2
hydroxymethyl: NCCC(=O)NCCO | NCCC(=O)[N]CCO + [H] | 107.8
amino: NCCC(=O)NCN | NCCC(=O)[N]CN + [H] | 109.1
methoxy: COCNC(=O)CCN | COC[N]C(=O)CCN + [H] | 109.8
carbamoyl: NCCC(=O)NCC(N)=O | NCCC(=O)[N]CC(N)=O + [H] | 110.2
methyl: CCNC(=O)CCN | CC[N]C(=O)CCN + [H] | 108.6
trifluoromethyl: NCCC(=O)NCC(F)(F)F | NCCC(=O)[N]CC(F)(F)F + [H] | 110.7
hydroxy: NCCC(=O)NCO | NCCC(=O)[N]CO + [H] | 110.0

**Hydration of the carbonyl group with O**

substituent: molecule | product | reaction enthalpy (kcal/mol)
isopropenyl: C=C(C)C(O)C(=O)C[N+](=O)[O-] | C=C(C)C(O)C(O)(O)C[N+](=O)[O-] | -10.4
2-hydroxyethyl: O=C(C[N+](=O)[O-])C(O)CCO | O=[N+]([O-])CC(O)(O)C(O)CCO | -9.6
cyanomethyl: N#CCC(O)C(=O)C[N+](=O)[O-] | N#CCC(O)C(O)(O)C[N+](=O)[O-] | -10.5
H: O=C(CO)C[N+](=O)[O-] | O=[N+]([O-])CC(O)(O)CO | -11.5
ethynyl: C#CC(O)C(=O)C[N+](=O)[O-] | C#CC(O)C(O)(O)C[N+](=O)[O-] | -13.4
cyclobutyl: O=C(C[N+](=O)[O-])C(O)C1CCC1 | O=[N+]([O-])CC(O)(O)C(O)C1CCC1 | -10.7
4-methoxyphenyl: COc1ccc(C(O)C(=O)C[N+](=O)[O-])cc1 | COc1ccc(C(O)C(O)(O)C[N+](=O)[O-])cc1 | -10.3

**Proton affinity**

substituent: molecule | product | proton affinity (kcal/mol)
vinyl: C=Cc1nc(S(C)(=O)=O)co1 | C=Cc1[nH+]c(S(C)(=O)=O)co1 | 208.7
chloro: CS(=O)(=O)c1coc(Cl)n1 | CS(=O)(=O)c1coc(Cl)[nH+]1 | 199.2
methylsulfonyl: CS(=O)(=O)c1coc(S(C)(=O)=O)n1 | CS(=O)(=O)c1coc(S(C)(=O)=O)[nH+]1 | 198.7
hydroxymethyl: CS(=O)(=O)c1coc(CO)n1 | CS(=O)(=O)c1coc(CO)[nH+]1 | 209.2
fluoro: CS(=O)(=O)c1coc(F)n1 | CS(=O)(=O)c1coc(F)[nH+]1 | 193.8
hydroxy: CS(=O)(=O)c1coc(O)n1 | CS(=O)(=O)c1coc(O)[nH+]1 | 203.9
isopropyl: CC(C)c1nc(S(C)(=O)=O)co1 | CC(C)c1[nH+]c(S(C)(=O)=O)co1 | 211.5
methyl: Cc1nc(S(C)(=O)=O)co1 | Cc1[nH+]c(S(C)(=O)=O)co1 | 208.2
ethyl: CCc1nc(S(C)(=O)=O)co1 | CCc1[nH+]c(S(C)(=O)=O)co1 | 210.2
bromo: CS(=O)(=O)c1coc(Br)n1 | CS(=O)(=O)c1coc(Br)[nH+]1 | 203.2
dimethylamino: CN(C)c1nc(S(C)(=O)=O)co1 | CN(C)c1[nH+]c(S(C)(=O)=O)co1 | 219.6
amino: CS(=O)(=O)c1coc(N)n1 | CS(=O)(=O)c1coc(N)[nH+]1 | 212.2
ethynyl: C#Cc1nc(S(C)(=O)=O)co1 | C#Cc1[nH+]c(S(C)(=O)=O)co1 | 206.4
acetamido: CC(=O)Nc1nc(S(C)(=O)=O)co1 | CC(=O)Nc1[nH+]c(S(C)(=O)=O)co1 | 215.7
formyl: CS(=O)(=O)c1coc(C=O)n1 | CS(=O)(=O)c1coc(C=O)[nH+]1 | 197.6
methylthio: CSc1nc(S(C)(=O)=O)co1 | CSc1[nH+]c(S(C)(=O)=O)co1 | 209.4
mercapto: CS(=O)(=O)c1coc(S)n1 | CS(=O)(=O)c1coc(S)[nH+]1 | 205.2
aminomethyl: CS(=O)(=O)c1coc(CN)n1 | CS(=O)(=O)c1coc(CN)[nH+]1 | 213.3
carboxy: CS(=O)(=O)c1coc(C(=O)O)n1 | CS(=O)(=O)c1coc(C(=O)O)[nH+]1 | 200.2
tert-butyl: CC(C)(C)c1nc(S(C)(=O)=O)co1 | CC(C)(C)c1[nH+]c(S(C)(=O)=O)co1 | 212.8
trifluoromethyl: CS(=O)(=O)c1coc(C(F)(F)F)n1 | CS(=O)(=O)c1coc(C(F)(F)F)[nH+]1 | 193.1
nitro: CS(=O)(=O)c1coc([N+](=O)[O-])n1 | CS(=O)(=O)c1coc([N+](=O)[O-])[nH+]1 | 188.1
carbamoyl: CS(=O)(=O)c1coc(C(N)=O)n1 | CS(=O)(=O)c1coc(C(N)=O)[nH+]1 | 202.6
cyano: CS(=O)(=O)c1coc(C#N)n1 | CS(=O)(=O)c1coc(C#N)[nH+]1 | 189.1
benzyl: CS(=O)(=O)c1coc(Cc2ccccc2)n1 | CS(=O)(=O)c1coc(Cc2ccccc2)[nH+]1 | 214.0
methoxycarbonyl: COC(=O)c1nc(S(C)(=O)=O)co1 | COC(=O)c1[nH+]c(S(C)(=O)=O)co1 | 204.1
acetoxy: CC(=O)Oc1nc(S(C)(=O)=O)co1 | CC(=O)Oc1[nH+]c(S(C)(=O)=O)co1 | 210.0
acetyl: CC(=O)c1nc(S(C)(=O)=O)co1 | CC(=O)c1[nH+]c(S(C)(=O)=O)co1 | 202.4
cyclopropyl: CS(=O)(=O)c1coc(C2CC2)n1 | CS(=O)(=O)c1coc(C2CC2)[nH+]1 | 212.5
phenyl: CS(=O)(=O)c1coc(-c2ccccc2)n1 | CS(=O)(=O)c1coc(-c2ccccc2)[nH+]1 | 212.2
methoxy: COc1nc(S(C)(=O)=O)co1 | COc1[nH+]c(S(C)(=O)=O)co1 | 208.6